## Torsional energies, calculated (isolated molecules, the rest relaxed at each angle, atoms numbered as in the SMILES, hydrogens last, machine-learned potential, ±0.1 kcal/mol)

### CC(C)(C)[C@@H]1CC[C@@H]1C=O

C7-C8-C9-O10 angle (degrees): relative energy (kcal/mol)
-150: 3.1
-120: 3.0
-90: 3.0
-60: 3.1
-30: 1.2
0: 0.0
30: 1.6
60: 4.1
90: 3.4
120: 0.8
150: 0.1
180: 1.7

### O=C/C=C/c1cccs1

C3-C4-C5-C6 angle (degrees): relative energy (kcal/mol)
-150: 1.1
-120: 4.1
-90: 6.1
-60: 4.1
-30: 1.7
0: 1.0
30: 1.7
60: 4.1
90: 6.1
120: 4.1
150: 1.1
180: 0.0

### COC(=O)c1cc[nH]n1

C1-O2-C3-O4 angle (degrees): relative energy (kcal/mol)
-150: 8.0
-120: 10.1
-90: 11.2
-60: 8.4
-30: 2.8
0: 0.0
30: 2.8
60: 8.4
90: 11.2
120: 10.1
150: 8.0
180: 7.4

### CC(=O)[C@@H](C)N

C1-C2-C4-C5 angle (degrees): relative energy (kcal/mol)
-150: 2.6
-120: 2.5
-90: 1.8
-60: 2.0
-30: 2.2
0: 2.6
30: 1.0
60: 0.0
90: 0.2
120: 1.3
150: 1.6
180: 2.0

### S/C=C/c1ccco1

C2-C3-C4-C5 angle (degrees): relative energy (kcal/mol)
-150: 1.1
-120: 4.3
-90: 5.6
-60: 3.4
-30: 1.6
0: 1.6
30: 1.6
60: 3.4
90: 5.6
120: 4.3
150: 1.1
180: 0.0